Relaxed molecules: calculated positions (Å); atoms in the order of the SMILES, hydrogens last

**COC(C[C@H]1CO1)(OC)C(=O)O**

{"atoms": ["C", "O", "C", "C", "C", "C", "O", "O", "C", "C", "O", "O", "H", "H", "H", "H", "H", "H", "H", "H", "H", "H", "H", "H"],
 "positions": [[0.32, -2.462, 0.898], [-0.055, -1.431, -0.007], [-0.359, -0.21, 0.589], [-0.957, 0.676, -0.504], [-0.226, 0.684, -1.815], [-0.477, 1.748, -2.784], [0.738, 1.724, -2.031], [0.747, 0.339, 1.268], [1.937, 0.541, 0.506], [-1.438, -0.402, 1.694], [-2.509, -0.876, 1.448], [-1.083, -0.011, 2.92], [-0.514, -2.729, 1.55], [1.177, -2.164, 1.5], [0.583, -3.318, 0.287], [-1.043, 1.696, -0.125], [-1.962, 0.291, -0.677], [0.083, -0.282, -2.191], [-0.362, 1.549, -3.842], [-1.158, 2.548, -2.522], [2.143, -0.329, -0.116], [1.851, 1.425, -0.12], [2.737, 0.669, 1.227], [-0.176, 0.324, 2.849]]}

**CC(=O)O[C@@H]1CC[C@@H]([S@](C)=O)CC1**

C8 [C@@H]: H22, S9, C12 clockwise seen from C7

{"atoms": ["C", "C", "O", "O", "C", "C", "C", "C", "S", "C", "O", "C", "C", "H", "H", "H", "H", "H", "H", "H", "H", "H", "H", "H", "H", "H", "H", "H", "H"],
 "positions": [[-4.692, 0.618, 0.53], [-3.25, 0.798, 0.893], [-2.813, 1.672, 1.599], [-2.489, -0.155, 0.324], [-1.075, -0.084, 0.596], [-0.416, 0.938, -0.311], [1.099, 0.942, -0.111], [1.67, -0.455, -0.33], [3.454, -0.515, 0.012], [3.998, 0.389, -1.441], [3.877, -1.922, -0.204], [0.997, -1.472, 0.587], [-0.512, -1.472, 0.368], [-5.286, 1.38, 1.021], [-4.808, 0.692, -0.55], [-5.027, -0.373, 0.829], [-0.946, 0.213, 1.638], [-0.653, 0.68, -1.347], [-0.826, 1.927, -0.107], [1.548, 1.664, -0.793], [1.334, 1.268, 0.906], [1.553, -0.768, -1.373], [5.085, 0.374, -1.423], [3.634, -0.129, -2.326], [3.644, 1.416, -1.406], [1.219, -1.211, 1.627], [1.417, -2.46, 0.406], [-0.742, -1.781, -0.654], [-0.994, -2.18, 1.041]]}

**N=C(C=O)Cc1cccs1**

{"atoms": ["N", "C", "C", "O", "C", "C", "C", "C", "C", "S", "H", "H", "H", "H", "H", "H", "H"],
 "positions": [[1.65, 0.262, -1.371], [1.431, -0.821, -0.741], [2.394, -1.933, -1.019], [2.311, -3.019, -0.497], [0.318, -1.12, 0.238], [-0.533, 0.066, 0.548], [-1.665, 0.485, -0.097], [-2.186, 1.7, 0.425], [-1.436, 2.186, 1.456], [-0.101, 1.169, 1.794], [0.952, 0.968, -1.127], [3.183, -1.676, -1.742], [0.763, -1.547, 1.138], [-0.296, -1.917, -0.187], [-2.108, -0.065, -0.915], [-3.076, 2.185, 0.057], [-1.601, 3.076, 2.038]]}

**C=C[C@H](OC/C=C\c1ccc(F)cc1)C(=C)C**

C3 [C@H]: H21, O4, C15 anticlockwise seen from C2
C6=C7 Z: C5 and C8 on the same side

{"atoms": ["C", "C", "C", "O", "C", "C", "C", "C", "C", "C", "C", "F", "C", "C", "C", "C", "C", "H", "H", "H", "H", "H", "H", "H", "H", "H", "H", "H", "H", "H", "H", "H", "H", "H"],
 "positions": [[2.237, 3.518, 1.163], [2.031, 2.221, 1.375], [0.964, 1.402, 0.712], [0.218, 2.242, -0.159], [-0.582, 1.498, -1.07], [0.273, 0.926, -2.16], [0.439, -0.368, -2.466], [-0.236, -1.517, -1.837], [0.523, -2.639, -1.487], [-0.054, -3.731, -0.851], [-1.411, -3.695, -0.586], [-1.978, -4.746, 0.027], [-2.204, -2.623, -0.947], [-1.608, -1.536, -1.577], [0.059, 0.746, 1.734], [-0.026, -0.584, 1.808], [-0.727, 1.666, 2.617], [3.029, 4.042, 1.678], [1.621, 4.071, 0.469], [2.651, 1.673, 2.075], [1.448, 0.608, 0.129], [-1.134, 0.721, -0.538], [-1.296, 2.212, -1.48], [0.868, 1.656, -2.695], [1.174, -0.615, -3.224], [1.583, -2.648, -1.701], [0.527, -4.595, -0.566], [-3.264, -2.648, -0.742], [-2.222, -0.703, -1.887], [-0.662, -1.066, 2.538], [0.534, -1.222, 1.137], [-0.063, 2.273, 3.233], [-1.315, 2.358, 2.013], [-1.397, 1.107, 3.266]]}